## Electron affinities of radicals, calculated (isolated molecules, 298.15 K, ±1.8 kJ/mol)

| radical | anion | electron affinity (kJ/mol) |
| --- | --- | --- |
| O=C[CH]SCCl | O=C[CH-]SCCl | 223 |